## Vibrations, computed (gas phase, harmonic)

### CO[C@]1(OCc2ccccc2)NC[C@@](C(C)=O)([C@H](N)Cl)CO1, C15H21ClN2O4

Frequencies (harmonic, cm-1): 18, 34, 39, 52, 60, 82, 98, 121, 138, 151, 159, 175, 179, 211, 212, 246, 266, 309, 328, 336, 343, 358, 392, 408, 409, 420, 441, 478, 498, 516, 546, 552, 592, 601, 619, 628, 635, 665, 682, 710, 735, 764, 782, 811, 833, 850, 861, 930, 934, 947, 960, 989, 1000, 1006, 1010, 1020, 1026, 1048, 1051, 1055, 1094, 1104, 1121, 1124, 1152, 1170, 1173, 1185, 1189, 1198, 1205, 1229, 1239, 1243, 1260, 1272, 1297, 1308, 1318, 1339, 1352, 1364, 1383, 1394, 1404, 1419, 1440, 1468, 1470, 1484, 1486, 1487, 1490, 1495, 1506, 1512, 1512, 1534, 1635, 1655, 1656, 1752, 3040, 3042, 3047, 3061, 3074, 3115, 3127, 3130, 3132, 3140, 3153, 3153, 3165, 3173, 3177, 3187, 3196, 3207, 3512, 3553, 3619
Zero-point energy: 9.698 eV
Entropy at 298.15 K (vibrations below 60 cm^-1 counted as 60): 634.4 J/(mol K)
Rotational constants (GHz): 0.682, 0.127, 0.124

### C#Cc1c(Cl)cccc1[C@H](O)[C@@H]1C[C@@H](S(N)(=O)=O)C1, C13H14ClNO3S

Frequencies (harmonic, cm-1): 27, 32, 43, 68, 84, 98, 126, 134, 167, 184, 198, 203, 244, 271, 286, 294, 306, 358, 360, 385, 404, 414, 422, 508, 519, 536, 551, 560, 590, 596, 634, 634, 664, 674, 726, 757, 788, 796, 807, 830, 853, 895, 908, 933, 970, 990, 1000, 1020, 1030, 1048, 1087, 1090, 1103, 1142, 1164, 1180, 1185, 1197, 1223, 1230, 1251, 1255, 1269, 1276, 1283, 1299, 1318, 1350, 1392, 1399, 1410, 1466, 1473, 1485, 1490, 1592, 1608, 1636, 2165, 3025, 3083, 3087, 3106, 3132, 3150, 3154, 3194, 3211, 3219, 3459, 3535, 3647, 3843
Zero-point energy: 6.868 eV
Entropy at 298.15 K (vibrations below 60 cm^-1 counted as 60): 583.7 J/(mol K)
Rotational constants (GHz): 0.724, 0.139, 0.132

### CP(C)CSSCC(=O)O, C5H11O2PS2

Frequencies (harmonic, cm-1): 28, 41, 69, 74, 96, 152, 157, 189, 207, 208, 258, 267, 295, 324, 423, 522, 543, 601, 652, 671, 692, 728, 749, 792, 796, 836, 885, 889, 930, 932, 971, 1118, 1122, 1187, 1234, 1256, 1318, 1333, 1387, 1418, 1462, 1465, 1468, 1476, 1483, 1807, 3014, 3022, 3025, 3074, 3100, 3112, 3112, 3126, 3135, 3156, 3774
Zero-point energy: 4.349 eV
Entropy at 298.15 K (vibrations below 60 cm^-1 counted as 60): 489.6 J/(mol K)
Rotational constants (GHz): 1.326, 0.537, 0.458

### C=Cc1ccc2cc(CCc3cnn[nH]3)ncc2c1, C15H14N4

Frequencies (harmonic, cm-1): 16, 40, 62, 70, 87, 135, 142, 184, 190, 225, 267, 289, 331, 363, 408, 418, 469, 481, 518, 534, 549, 604, 640, 668, 690, 695, 706, 735, 780, 793, 827, 832, 836, 869, 893, 903, 910, 929, 944, 959, 968, 987, 988, 998, 1016, 1041, 1044, 1071, 1103, 1133, 1158, 1173, 1192, 1207, 1217, 1241, 1256, 1289, 1308, 1312, 1332, 1353, 1359, 1372, 1384, 1410, 1419, 1446, 1459, 1469, 1486, 1496, 1499, 1538, 1609, 1621, 1640, 1675, 1685, 3035, 3049, 3092, 3103, 3151, 3155, 3162, 3170, 3181, 3182, 3203, 3250, 3270, 3437
Zero-point energy: 7.215 eV
Entropy at 298.15 K (vibrations below 60 cm^-1 counted as 60): 526.2 J/(mol K)
Rotational constants (GHz): 1.262, 0.151, 0.138